Bond dissociation enthalpy by substituent, computed (gas phase, 298.15 K, from a machine-learned potential, ±0.5 kcal/mol):

substituent	molecule	product	bond dissociation enthalpy (kcal/mol)
silyl	NC(O)([SiH3])CO	N[C]([SiH3])CO + [OH]	86.3
4-aminophenyl	Nc1ccc(C(N)(O)CO)cc1	N[C](CO)c1ccc(N)cc1 + [OH]	86.7
methylthio	CSC(N)(O)CO	CS[C](N)CO + [OH]	93.6
H	NC(O)CO	N[CH]CO + [OH]	95.0
methyl	CC(N)(O)CO	C[C](N)CO + [OH]	96.8
aminomethyl	NCC(N)(O)CO	NC[C](N)CO + [OH]	97.8
acetoxy	CC(=O)OC(N)(O)CO	CC(=O)O[C](N)CO + [OH]	102.2